Conformers, computed (isolated molecules, atoms numbered as in the SMILES, hydrogens last, machine-learned potential, ±0.4 kJ/mol)

O=c1cc(CCl)cc[nH]1

conformer	shape	relative energy (kJ/mol)
1	C3-C4-C5-Cl6 -120°	0.0
2	C3-C4-C5-Cl6 0°	3.5

15
O=c1cc(CCl)cc[nH]1 conformer 1, 0.0 kJ/mol
O -2.5971 -0.1155 -1.6897
C -1.5355 -0.2429 -1.1020
C -0.9887 0.6776 -0.1228
C 0.2053 0.4536 0.4876
C 0.7160 1.4114 1.5168
Cl 2.2866 2.1123 1.0197
C 0.9739 -0.7103 0.1728
C 0.4806 -1.5782 -0.7400
N -0.7209 -1.3461 -1.3428
H -1.5850 1.5520 0.0934
H 0.8943 0.9111 2.4650
H 0.0295 2.2383 1.6629
H 1.9302 -0.8874 0.6378
H 0.9934 -2.4798 -1.0367
H -1.0825 -1.9961 -2.0220

15
O=c1cc(CCl)cc[nH]1 conformer 2, 3.5 kJ/mol
O 1.8083 2.4532 -0.4398
C 1.0568 1.4927 -0.4631
C 0.6920 0.6704 0.6755
C -0.1598 -0.3790 0.5556
C -0.5740 -1.2591 1.7006
Cl 0.1332 -0.8242 3.2676
C -0.7277 -0.7094 -0.7183
C -0.3959 0.0454 -1.7906
N 0.4605 1.0964 -1.6591
H 1.1318 0.9408 1.6223
H -0.2860 -2.2884 1.4985
H -1.6545 -1.2234 1.8207
H -1.4078 -1.5395 -0.8297
H -0.7796 -0.1358 -2.7824
H 0.7028 1.6599 -2.4579

CC(C)=CC(=O)O

conformer	shape	relative energy (kJ/mol)
1	C2-C4-C5-O6 2°; C4-C5-O7-H15 180°	0.0
2	C2-C4-C5-O6 -180°; C4-C5-O7-H15 -180°	7.0
3	C2-C4-C5-O6 11°; C4-C5-O7-H15 2°	22.0
4	C2-C4-C5-O6 -134°; C4-C5-O7-H15 5°	29.1

15
CC(C)=CC(=O)O conformer 1, 0.0 kJ/mol
C 0.5553 1.0792 -1.6066
C 0.1177 0.1294 -0.5330
C -0.2446 -1.2399 -1.0145
C 0.0768 0.5461 0.7427
C -0.3346 -0.2583 1.9042
O -0.6645 -1.4195 1.9369
O -0.3019 0.4968 3.0290
H 0.8391 2.0483 -1.2041
H 1.4021 0.6633 -2.1547
H -0.2496 1.2208 -2.3294
H -0.6334 -1.8712 -0.2260
H -0.9794 -1.1568 -1.8172
H 0.6393 -1.7126 -1.4479
H 0.3599 1.5626 0.9773
H -0.5822 -0.0883 3.7434

15
CC(C)=CC(=O)O conformer 2, 7.0 kJ/mol
C 0.5589 1.9264 -0.2121
C 0.0506 0.5220 -0.0637
C -1.4403 0.4052 -0.1307
C 0.9389 -0.4713 0.1088
C 0.7332 -1.9173 0.2828
O 1.6519 -2.6873 0.4332
O -0.5471 -2.3529 0.2671
H 0.2282 2.3481 -1.1626
H 1.6437 1.9742 -0.1664
H 0.1463 2.5594 0.5751
H -1.8001 -0.6060 -0.0045
H -1.7853 0.7896 -1.0924
H -1.8846 1.0429 0.6358
H 1.9915 -0.2254 0.1328
H -0.4858 -3.3076 0.3969

15
CC(C)=CC(=O)O conformer 3, 22.0 kJ/mol
C 0.3144 -1.8646 -0.3176
C -0.1289 -0.4723 0.0154
C -1.5250 -0.3647 0.5415
C 0.7152 0.5560 -0.1675
C 0.4281 1.9806 0.1161
O -0.5174 2.4197 0.7120
O 1.3639 2.8437 -0.3607
H -0.3275 -2.2877 -1.0915
H 0.2161 -2.5058 0.5596
H 1.3456 -1.8970 -0.6609
H -1.8503 0.6615 0.6533
H -1.5786 -0.8571 1.5145
H -2.2028 -0.9042 -0.1216
H 1.6999 0.3344 -0.5642
H 2.0473 2.3573 -0.8282

15
CC(C)=CC(=O)O conformer 4, 29.1 kJ/mol
C -0.6867 -1.6998 -0.6389
C -0.1124 -0.4170 -0.1164
C 1.3691 -0.2680 -0.3109
C -0.9001 0.4685 0.5097
C -0.4759 1.7458 1.1407
O -0.8406 2.0892 2.2297
O 0.3379 2.5514 0.4127
H -1.7657 -1.7391 -0.5136
H -0.4519 -1.8167 -1.6982
H -0.2435 -2.5507 -0.1195
H 1.7932 0.5737 0.2290
H 1.8687 -1.1745 0.0318
H 1.6070 -0.1656 -1.3720
H -1.9412 0.2295 0.6808
H 0.4420 2.1734 -0.4650

C#CCOCc1ccccc1

conformer	shape	relative energy (kJ/mol)
1	C2-C3-O4-C5 -63°; C3-O4-C5-C6 -64°; O4-C5-C6-C7 -51°	0.0
2	C2-C3-O4-C5 -68°; C3-O4-C5-C6 176°; O4-C5-C6-C7 133°	4.5
3	C2-C3-O4-C5 80°; C3-O4-C5-C6 -74°; O4-C5-C6-C7 -54°	8.8
4	C2-C3-O4-C5 -71°; C3-O4-C5-C6 84°; O4-C5-C6-C7 45°	9.1
5	C2-C3-O4-C5 179°; C3-O4-C5-C6 -179°; O4-C5-C6-C7 -150°	9.2